A distorted molecule, calculated positions (bohr) and forces (hartree/bohr, ±0.00018). Atoms in the order of the SMILES, hydrogens last

**C=C(C)/C(O)=C/C(C)=O**

Energy above the relaxed shape: 0.0492 hartree

atom,x (bohr),y (bohr),z (bohr),Fx (hartree/bohr),Fy (hartree/bohr),Fz (hartree/bohr)
C1,-5.487,1.437,0.663,0.0729,-0.0146,-0.0021
C2,-3.013,0.565,1.242,-0.1159,0.0155,0.0134
C3,-2.508,-0.574,3.807,0.0172,0.0275,-0.0204
C4,-1.306,0.619,-0.782,0.1168,-0.0515,0.0848
O5,-1.894,1.507,-2.820,0.0138,0.0366,-0.1346
C6,1.244,-0.248,-0.275,-0.0296,0.0145,-0.0317
C7,3.110,-0.202,-2.188,0.0152,0.0012,-0.0014
C8,5.742,-1.184,-1.643,-0.0344,-0.0391,-0.0123
O9,2.782,0.624,-4.388,-0.0298,0.0068,-0.0010
H10,-5.844,2.143,-1.211,-0.0015,0.0011,-0.0014
H11,-6.946,1.553,2.001,-0.0149,-0.0028,0.0177
H12,-4.182,-0.358,4.925,-0.0060,-0.0050,0.0072
H13,-1.900,-2.488,3.567,0.0010,-0.0121,0.0054
H14,-0.978,0.537,4.645,-0.0008,-0.0063,0.0056
H15,-0.147,1.417,-4.144,-0.0258,-0.0044,0.0371
H16,1.910,-0.868,1.489,-0.0046,-0.0073,0.0213
H17,5.953,-3.107,-2.438,-0.0054,0.0079,0.0023
H18,7.091,-0.118,-2.515,0.0321,0.0336,-0.0297
H19,6.289,-1.305,0.237,-0.0001,-0.0018,0.0398